Conformers of O[C@]12C[C@H]3[C@H](NCN[C@@H]3F)NC[C@@H]1CCO2 (calculated, isolated molecules, atoms numbered as in the SMILES, hydrogens last, from a machine-learned potential, ±0.1 kcal/mol)

conformer,shape,relative energy (kcal/mol)
1,H17-O1-C2-C3 58°; C3 on C4 axial; N11 on C5 equatorial; F10 on C9 axial; hydrogen bond O1-H···N6 1.82 Å,0.00
2,H17-O1-C2-C3 72°; C3 on C4 axial; N11 on C5 equatorial; F10 on C9 axial; hydrogen bond O1-H···N11 1.89 Å,0.68
3,H17-O1-C2-C3 74°; hydrogen bond O1-H···N11 1.94 Å,2.62
4,H17-O1-C2-C3 -83°; C3 on C4 axial; N11 on C5 equatorial; F10 on C9 axial; hydrogen bond N11-H···O1 2.16 Å,5.99
5,H17-O1-C2-C3 59°; hydrogen bond O1-H···N11 2.14 Å,7.41